# Computed vibrations (isolated molecules, harmonic)

## N#CCOc1cccc(-c2ccccc2)c1, C14H11NO

Frequencies (harmonic, cm-1): 37, 50, 63, 86, 117, 182, 213, 264, 279, 309, 362, 375, 413, 415, 466, 514, 546, 614, 618, 629, 642, 707, 711, 722, 771, 806, 862, 870, 874, 908, 915, 940, 992, 992, 1007, 1013, 1018, 1039, 1050, 1072, 1102, 1103, 1111, 1174, 1182, 1203, 1240, 1291, 1308, 1316, 1337, 1351, 1364, 1402, 1459, 1488, 1495, 1521, 1544, 1623, 1642, 1649, 1656, 2294, 3051, 3136, 3177, 3180, 3188, 3190, 3198, 3203, 3209, 3211, 3214
Zero-point energy: 133.3 kcal/mol
Entropy at 298.15 K (vibrations below 60 cm^-1 counted as 60): 479.8 J/(mol K)
Rotational constants (GHz): 0.854, 0.352, 0.263

## C#C[C@@]1(NC(C)=O)CCOC[C@@H](S)[C@H]1N, C10H16N2O2S

Frequencies (harmonic, cm-1): 42, 63, 72, 85, 106, 125, 146, 168, 188, 191, 238, 263, 274, 315, 331, 342, 358, 406, 415, 463, 486, 505, 524, 556, 584, 623, 636, 652, 663, 672, 709, 739, 849, 867, 905, 948, 950, 956, 1002, 1013, 1044, 1060, 1062, 1088, 1114, 1126, 1143, 1179, 1198, 1240, 1256, 1287, 1299, 1312, 1318, 1346, 1386, 1392, 1402, 1406, 1411, 1427, 1474, 1479, 1491, 1495, 1520, 1545, 1655, 1739, 2172, 2707, 2980, 3030, 3052, 3055, 3058, 3062, 3106, 3107, 3121, 3138, 3157, 3460, 3483, 3579, 3634
Zero-point energy: 160.4 kcal/mol
Entropy at 298.15 K (vibrations below 60 cm^-1 counted as 60): 531.0 J/(mol K)
Rotational constants (GHz): 0.786, 0.452, 0.376

## CC(=O)NC[C@@H](CO)C(F)F, C6H11F2NO2

Frequencies (harmonic, cm-1): 51, 53, 67, 89, 141, 173, 191, 203, 262, 337, 356, 398, 458, 479, 531, 558, 621, 627, 666, 686, 837, 863, 960, 1002, 1039, 1063, 1077, 1109, 1117, 1136, 1157, 1181, 1233, 1279, 1292, 1330, 1354, 1396, 1405, 1410, 1425, 1450, 1468, 1480, 1490, 1495, 1515, 1563, 1730, 3000, 3060, 3064, 3085, 3090, 3110, 3142, 3146, 3150, 3655, 3684
Zero-point energy: 112.9 kcal/mol
Entropy at 298.15 K (vibrations below 60 cm^-1 counted as 60): 454.6 J/(mol K)
Rotational constants (GHz): 1.565, 0.703, 0.561

## C/N=C(/CCC(=O)O)OC, C6H11NO3

Frequencies (harmonic, cm-1): 52, 68, 84, 126, 143, 200, 207, 227, 251, 266, 345, 448, 518, 591, 606, 612, 752, 783, 847, 920, 939, 1006, 1066, 1086, 1097, 1122, 1178, 1180, 1198, 1205, 1248, 1273, 1321, 1379, 1412, 1448, 1472, 1480, 1489, 1498, 1504, 1511, 1514, 1516, 1735, 1825, 3038, 3040, 3050, 3070, 3086, 3105, 3130, 3140, 3147, 3168, 3270
Zero-point energy: 110.1 kcal/mol
Entropy at 298.15 K (vibrations below 60 cm^-1 counted as 60): 435.9 J/(mol K)
Rotational constants (GHz): 2.123, 0.827, 0.643

## C/N=C(\CCC(=O)O)OC, C6H11NO3

Frequencies (harmonic, cm-1): 29, 42, 78, 95, 145, 191, 197, 237, 283, 304, 331, 455, 491, 517, 605, 627, 649, 684, 783, 823, 957, 970, 1053, 1090, 1097, 1122, 1161, 1172, 1186, 1213, 1230, 1256, 1309, 1340, 1379, 1430, 1443, 1468, 1475, 1480, 1489, 1506, 1511, 1530, 1746, 1815, 3022, 3056, 3061, 3071, 3093, 3126, 3128, 3134, 3146, 3164, 3771
Zero-point energy: 109.7 kcal/mol
Entropy at 298.15 K (vibrations below 60 cm^-1 counted as 60): 440.4 J/(mol K)
Rotational constants (GHz): 1.792, 0.921, 0.753

## C=C/C=C(\N)C(=O)Cl, C5H6ClNO

Frequencies (harmonic, cm-1): 67, 111, 141, 165, 275, 320, 370, 404, 447, 466, 516, 623, 677, 712, 762, 866, 933, 952, 1011, 1017, 1122, 1201, 1276, 1329, 1401, 1469, 1638, 1643, 1678, 1777, 3151, 3164, 3224, 3250, 3569, 3679
Zero-point energy: 64.9 kcal/mol
Entropy at 298.15 K (vibrations below 60 cm^-1 counted as 60): 384.2 J/(mol K)
Rotational constants (GHz): 2.742, 1.057, 0.764